Bond strengths (calculated, isolated molecules, 298.15 K, some bonds left out, ±0.5 kcal/mol):

FC1COC2COCC12

bond	radicals formed	bond dissociation enthalpy (kcal/mol)
C-H	FC1[CH]OC2COCC12 + hydrogen atom ([H])	92.1
C-H	FC1COC2CO[CH]C12 + hydrogen atom ([H])	93.0
C-H	FC1COC2[CH]OCC12 + hydrogen atom ([H])	93.4
C-H	FC1CO[C]2COCC21 + hydrogen atom ([H])	98.0
C-H	F[C]1COC2COCC12 + hydrogen atom ([H])	100.3
C-H	FC1COC2COC[C]12 + hydrogen atom ([H])	102.7
C-F	fluorine atom ([F]) + [CH]1COC2COCC12	113.3

FC1NCCC2CCC21

bond	radicals formed	bond dissociation enthalpy (kcal/mol)
C-H	FC1N[CH]CC2CCC21 + hydrogen atom ([H])	90.3
C-H	F[C]1NCCC2CCC12 + hydrogen atom ([H])	93.9
C-H	FC1NC[CH]C2CCC21 + hydrogen atom ([H])	96.5
N-H	FC1[N]CCC2CCC21 + hydrogen atom ([H])	96.5
C-H	FC1NCC[C]2CCC21 + hydrogen atom ([H])	97.4
C-H	FC1NCCC2CC[C]21 + hydrogen atom ([H])	98.3
C-H	FC1NCCC2[CH]CC21 + hydrogen atom ([H])	98.4
C-H	FC1NCCC2C[CH]C21 + hydrogen atom ([H])	100.1
C-F	fluorine atom ([F]) + [CH]1NCCC2CCC12	111.3

FC1OCCS1

bond	radicals formed	bond dissociation enthalpy (kcal/mol)
C-H	FC1OC[CH]S1 + hydrogen atom ([H])	93.5
C-H	FC1O[CH]CS1 + hydrogen atom ([H])	97.6
C-H	F[C]1OCCS1 + hydrogen atom ([H])	98.3
C-F	fluorine atom ([F]) + [CH]1OCCS1	112.8

FC1SC2CCCC12

bond	radicals formed	bond dissociation enthalpy (kcal/mol)
C-H	F[C]1SC2CCCC12 + hydrogen atom ([H])	96.0
C-H	FC1SC2[CH]CCC12 + hydrogen atom ([H])	97.1
C-H	FC1SC2CC[CH]C12 + hydrogen atom ([H])	98.0
C-H	FC1S[C]2CCCC21 + hydrogen atom ([H])	99.1
C-H	FC1SC2C[CH]CC12 + hydrogen atom ([H])	100.2
C-H	FC1SC2CCC[C]12 + hydrogen atom ([H])	100.8
C-F	fluorine atom ([F]) + [CH]1SC2CCCC12	108.7

FC=Cc1ccsc1

bond	radicals formed	bond dissociation enthalpy (kcal/mol)
C-H	F[C]=Cc1ccsc1 + hydrogen atom ([H])	113.6
C-H	FC=Cc1[c]csc1 + hydrogen atom ([H])	115.6
C-H	FC=Cc1c[c]sc1 + hydrogen atom ([H])	117.8
C-H	FC=Cc1[c]scc1 + hydrogen atom ([H])	118.1
C-C	[CH]=CF + [c]1ccsc1	122.8
C-F	fluorine atom ([F]) + [CH]=Cc1ccsc1	123.9